# Computed bonds broken and formed (isolated molecules, 298.15 K, bond dissociation enthalpies in kcal/mol, from a machine-learned potential, ±0.5 kcal/mol)

CCc1ncnc(N)n1 + hydrogen sulfide, S → NS + CCc1ncncn1: ΔH 30.1 kcal/mol
  broken: N-C in CCc1ncnc(N)n1 113.5, S-H in hydrogen sulfide, S 90.9
  formed: N-S in NS 66.6, C-H in CCc1ncncn1 107.7